## Conformers, computed (gas phase, atoms numbered as in the SMILES, hydrogens last, ±0.004 eV)

### N#C[C@@H]1[C@@H](CN)C[C@@]2(O)CCCC[C@H]12

| conformer | shape | energy above the lowest (eV) |
| --- | --- | --- |
| 1 | C3-C4-C5-N6 57°; C4-C5-N6-H19 -162°; C7-C8-O9-H23 -163°; C7 on C8 equatorial; O9 on C8 axial; C3 on C14 equatorial | 0.000 |
| 2 | C3-C4-C5-N6 -60°; C4-C5-N6-H19 179°; C7-C8-O9-H23 -162°; C7 on C8 equatorial; O9 on C8 axial; C3 on C14 equatorial | 0.009 |
| 3 | C3-C4-C5-N6 58°; C4-C5-N6-H19 -84°; C7-C8-O9-H23 61°; C7 on C8 equatorial; O9 on C8 axial; C3 on C14 equatorial | 0.063 |
| 4 | C3-C4-C5-N6 -65°; C4-C5-N6-H19 60°; C7-C8-O9-H23 65°; C7 on C8 equatorial; O9 on C8 axial; C3 on C14 equatorial | 0.063 |
| 5 | C3-C4-C5-N6 -179°; C4-C5-N6-H19 -65°; C7-C8-O9-H23 -166°; C7 on C8 equatorial; O9 on C8 axial; C3 on C14 equatorial | 0.065 |

### N#C[C@@H]1[C@@H](CN)C[C@]2(O)CCCC[C@H]12

| conformer | shape | energy above the lowest (eV) |
| --- | --- | --- |
| 1 | C3-C4-C5-N6 59°; C4-C5-N6-H19 136°; C7-C8-O9-H23 31°; hydrogen bond O9-H···N6 1.99 Å | 0.000 |
| 2 | C3-C4-C5-N6 62°; C4-C5-N6-H19 162°; C7-C8-O9-H23 53°; hydrogen bond O9-H···N6 2.00 Å | 0.008 |
| 3 | C3-C4-C5-N6 -60°; C4-C5-N6-H19 172°; C7-C8-O9-H23 -71° | 0.035 |
| 4 | C3-C4-C5-N6 -59°; C4-C5-N6-H19 172°; C7-C8-O9-H23 -178° | 0.055 |
| 5 | C3-C4-C5-N6 180°; C4-C5-N6-H19 171°; C7-C8-O9-H23 -176° | 0.097 |